Reaction enthalpies from bond strengths, calculated (isolated molecules, 298.15 K, bond dissociation enthalpies in kJ/mol, ±2 kJ/mol)

CC(C)C(C)CCS + ClCl → CC(C)Cl + CC(Cl)CCS; broken C-C in CC(C)C(C)CCS 353.3, Cl-Cl in ClCl 242.0; formed C-Cl in CC(C)Cl 356.8, C-Cl in CC(Cl)CCS 360.6; ΔH 595.3 - 717.4 = -122.1 kJ/mol